Calculated bond lengths and angles (gas phase, atoms numbered as in the SMILES, hydrogens last)

**OB(O)[C@H]1CC[C@@H](CF)CC1**

{"bond": "O1-B2", "length_angstrom": 1.363}
{"bond": "B2-O3", "length_angstrom": 1.369}
{"bond": "B2-C4", "length_angstrom": 1.583}
{"bond": "C4-C5", "length_angstrom": 1.533}
{"bond": "C5-C6", "length_angstrom": 1.526}
{"bond": "C6-C7", "length_angstrom": 1.527}
{"bond": "C7-C8", "length_angstrom": 1.509}
{"bond": "C8-F9", "length_angstrom": 1.391}
{"bond": "C7-C10", "length_angstrom": 1.526}
{"bond": "C10-C11", "length_angstrom": 1.526}
{"bond": "C11-C4", "length_angstrom": 1.534}

{"angle": "O1-B2-O3", "value_degrees": 117.0}
{"angle": "O1-B2-C4", "value_degrees": 119.2}
{"angle": "O3-B2-C4", "value_degrees": 123.7}
{"angle": "B2-C4-C5", "value_degrees": 112.8}
{"angle": "B2-C4-C11", "value_degrees": 113.7}
{"angle": "C5-C4-C11", "value_degrees": 109.6}
{"angle": "C4-C5-C6", "value_degrees": 111.4}
{"angle": "C5-C6-C7", "value_degrees": 111.4}
{"angle": "C6-C7-C8", "value_degrees": 109.9}
{"angle": "C6-C7-C10", "value_degrees": 110.7}
{"angle": "C8-C7-C10", "value_degrees": 111.5}
{"angle": "C7-C8-F9", "value_degrees": 110.5}
{"angle": "C7-C10-C11", "value_degrees": 111.0}
{"angle": "C10-C11-C4", "value_degrees": 111.4}

**OB(O)[C@H]1CC[C@H](CF)CC1**

{"bond": "O1-B2", "length_angstrom": 1.363}
{"bond": "B2-O3", "length_angstrom": 1.368}
{"bond": "B2-C4", "length_angstrom": 1.579}
{"bond": "C4-C5", "length_angstrom": 1.531}
{"bond": "C5-C6", "length_angstrom": 1.525}
{"bond": "C6-C7", "length_angstrom": 1.525}
{"bond": "C7-C8", "length_angstrom": 1.509}
{"bond": "C8-F9", "length_angstrom": 1.391}
{"bond": "C7-C10", "length_angstrom": 1.527}
{"bond": "C10-C11", "length_angstrom": 1.525}
{"bond": "C11-C4", "length_angstrom": 1.536}

{"angle": "O1-B2-O3", "value_degrees": 117.4}
{"angle": "O1-B2-C4", "value_degrees": 118.4}
{"angle": "O3-B2-C4", "value_degrees": 124.2}
{"angle": "B2-C4-C5", "value_degrees": 114.4}
{"angle": "B2-C4-C11", "value_degrees": 111.3}
{"angle": "C5-C4-C11", "value_degrees": 110.1}
{"angle": "C4-C5-C6", "value_degrees": 111.9}
{"angle": "C5-C6-C7", "value_degrees": 111.4}
{"angle": "C6-C7-C8", "value_degrees": 111.4}
{"angle": "C6-C7-C10", "value_degrees": 110.6}
{"angle": "C8-C7-C10", "value_degrees": 109.9}
{"angle": "C7-C8-F9", "value_degrees": 110.6}
{"angle": "C7-C10-C11", "value_degrees": 111.5}
{"angle": "C10-C11-C4", "value_degrees": 111.8}

**N[C@@H]1CCC[C@@H](S)O1**

{"bond": "N1-C2", "length_angstrom": 1.426}
{"bond": "C2-C3", "length_angstrom": 1.515}
{"bond": "C3-C4", "length_angstrom": 1.524}
{"bond": "C4-C5", "length_angstrom": 1.523}
{"bond": "C5-C6", "length_angstrom": 1.523}
{"bond": "C6-S7", "length_angstrom": 1.840}
{"bond": "C6-O8", "length_angstrom": 1.405}
{"bond": "O8-C2", "length_angstrom": 1.444}

{"angle": "N1-C2-C3", "value_degrees": 111.2}
{"angle": "N1-C2-O8", "value_degrees": 109.1}
{"angle": "C3-C2-O8", "value_degrees": 110.2}
{"angle": "C2-C3-C4", "value_degrees": 110.7}
{"angle": "C3-C4-C5", "value_degrees": 109.8}
{"angle": "C4-C5-C6", "value_degrees": 111.0}
{"angle": "C5-C6-S7", "value_degrees": 108.7}
{"angle": "C5-C6-O8", "value_degrees": 111.9}
{"angle": "S7-C6-O8", "value_degrees": 113.3}
{"angle": "C6-O8-C2", "value_degrees": 115.3}

**CS(=O)(=O)COC(=O)CC1CC1**

{"bond": "C1-S2", "length_angstrom": 1.763}
{"bond": "S2=O3", "length_angstrom": 1.432}
{"bond": "S2=O4", "length_angstrom": 1.433}
{"bond": "S2-C5", "length_angstrom": 1.795}
{"bond": "C5-O6", "length_angstrom": 1.412}
{"bond": "O6-C7", "length_angstrom": 1.360}
{"bond": "C7=O8", "length_angstrom": 1.202}
{"bond": "C7-C9", "length_angstrom": 1.500}
{"bond": "C9-C10", "length_angstrom": 1.513}
{"bond": "C10-C11", "length_angstrom": 1.500}
{"bond": "C11-C12", "length_angstrom": 1.504}
{"bond": "C12-C10", "length_angstrom": 1.505}

{"angle": "C1-S2-O3", "value_degrees": 108.2}
{"angle": "C1-S2-O4", "value_degrees": 108.9}
{"angle": "C1-S2-C5", "value_degrees": 104.6}
{"angle": "O3-S2-O4", "value_degrees": 120.8}
{"angle": "O3-S2-C5", "value_degrees": 108.2}
{"angle": "O4-S2-C5", "value_degrees": 105.0}
{"angle": "S2-C5-O6", "value_degrees": 111.6}
{"angle": "C5-O6-C7", "value_degrees": 116.3}
{"angle": "O6-C7-O8", "value_degrees": 123.3}
{"angle": "O6-C7-C9", "value_degrees": 110.5}
{"angle": "O8-C7-C9", "value_degrees": 126.0}
{"angle": "C7-C9-C10", "value_degrees": 108.5}
{"angle": "C9-C10-C11", "value_degrees": 119.2}
{"angle": "C9-C10-C12", "value_degrees": 118.9}

**C#C/C=C/CNC(C)=O**

{"bond": "C1#C2", "length_angstrom": 1.207}
{"bond": "C2-C3", "length_angstrom": 1.425}
{"bond": "C3=C4", "length_angstrom": 1.339}
{"bond": "C4-C5", "length_angstrom": 1.495}
{"bond": "C5-N6", "length_angstrom": 1.449}
{"bond": "N6-C7", "length_angstrom": 1.363}
{"bond": "C7-C8", "length_angstrom": 1.508}
{"bond": "C7=O9", "length_angstrom": 1.218}

{"angle": "C1-C2-C3", "value_degrees": 178.7}
{"angle": "C2-C3-C4", "value_degrees": 123.5}
{"angle": "C3-C4-C5", "value_degrees": 123.1}
{"angle": "C4-C5-N6", "value_degrees": 111.7}
{"angle": "C5-N6-C7", "value_degrees": 122.1}
{"angle": "N6-C7-C8", "value_degrees": 115.5}
{"angle": "N6-C7-O9", "value_degrees": 122.6}
{"angle": "C8-C7-O9", "value_degrees": 121.9}

**CCc1c(S(=O)(=O)c2nnno2)ccnc1CN**

{"bond": "C1-C2", "length_angstrom": 1.530}
{"bond": "C2-C3", "length_angstrom": 1.505}
{"bond": "C3:C4", "length_angstrom": 1.396}
{"bond": "C4-S5", "length_angstrom": 1.762}
{"bond": "S5=O6", "length_angstrom": 1.425}
{"bond": "S5=O7", "length_angstrom": 1.423}
{"bond": "S5-C8", "length_angstrom": 1.791}
{"bond": "C8:N9", "length_angstrom": 1.294}
{"bond": "N9:N10", "length_angstrom": 1.386}
{"bond": "N10:N11", "length_angstrom": 1.243}
{"bond": "N11:O12", "length_angstrom": 1.439}
{"bond": "C4:C13", "length_angstrom": 1.391}
{"bond": "C13:C14", "length_angstrom": 1.383}
{"bond": "C14:N15", "length_angstrom": 1.334}
{"bond": "N15:C16", "length_angstrom": 1.335}
{"bond": "C16-C17", "length_angstrom": 1.507}
{"bond": "C17-N18", "length_angstrom": 1.465}
{"bond": "C16:C3", "length_angstrom": 1.410}
{"bond": "O12:C8", "length_angstrom": 1.316}

{"angle": "C1-C2-C3", "value_degrees": 112.1}
{"angle": "C2-C3-C4", "value_degrees": 124.8}
{"angle": "C2-C3-C16", "value_degrees": 119.9}
{"angle": "C4-C3-C16", "value_degrees": 115.3}
{"angle": "C3-C4-S5", "value_degrees": 122.6}
{"angle": "C3-C4-C13", "value_degrees": 121.7}
{"angle": "S5-C4-C13", "value_degrees": 115.7}
{"angle": "C4-S5-O6", "value_degrees": 109.1}
{"angle": "C4-S5-O7", "value_degrees": 111.3}
{"angle": "C4-S5-C8", "value_degrees": 101.6}
{"angle": "O6-S5-O7", "value_degrees": 121.2}
{"angle": "O6-S5-C8", "value_degrees": 105.2}
{"angle": "O7-S5-C8", "value_degrees": 106.3}
{"angle": "S5-C8-N9", "value_degrees": 126.8}